Enthalpies of isomers, calculated (gas phase, 298.15 K)

**C6H12O3 (±1.7 kJ/mol)**

isomer: relative enthalpy (kJ/mol)
- CC(C)OC(=O)CCO: 0.0
- COCC(=O)OC(C)C: 62.3
- O=C(CCO)CCCO: 67.3
- COCCC(=O)CCO: 109.3
- COCO/C=C/CCO: 191.1
- CO/C=C\OCCOC: 269.0
- CC(C)CC(=O)COO: 300.1
- CCCC(=O)COOC: 339.5

**C9H12O2 (±2 kJ/mol)**

- C=CCC(=C)/C=C/CC(=O)O: 0.0
- C#CCCC(=O)CCC(C)=O: 59.9

**C14H18O3 (±1.1 kJ/mol)**

- CC(=O)O[C@@H]1CC[C@@H](Oc2ccccc2)CC1: 0.0
- CC(=O)O[C@@H]1CC[C@H](Oc2ccccc2)CC1: 0.3

**C13H20N6O2S2 (±1.4 kJ/mol)**

- CSc1cc([C@](NO)([C@@H]2CN[C@H](CN)C2)[C@H](C#N)C(N)=O)sn1: 0.0
- CSc1cc([C@](NO)([C@H]2CN[C@@H](CN)C2)[C@H](C#N)C(N)=O)sn1: 5.0
- CSc1cc([C@](NO)([C@H]2CN[C@@H](CN)C2)[C@@H](C#N)C(N)=O)sn1: 27.8
- CSc1cc([C@](NO)([C@@H]2CN[C@H](CN)C2)[C@@H](C#N)C(N)=O)sn1: 32.4

**C8H12O2 (±0.8 kJ/mol)**

- C[C@H]1C[C@H](C=O)CCC1=O: 0.0
- C[C@H]1C[C@@H](C=O)CCC1=O: 1.3

**C14H30BN3O3 (±1.3 kJ/mol)**

- CN[C@H]1[C@H](N(C)C)C[C@@H]2C[C@](O)(B(O)O)CC[C@@]21N(C)C: 0.0
- CN[C@H]1[C@H](N(C)C)C[C@@H]2C[C@@](O)(B(O)O)CC[C@]21N(C)C: 27.3
- CN[C@H]1[C@H](N(C)C)C[C@H]2C[C@](O)(B(O)O)CC[C@@]21N(C)C: 28.1
- CN[C@H]1[C@H](N(C)C)C[C@H]2C[C@@](O)(B(O)O)CC[C@@]21N(C)C: 46.7

**C7H14N2O2 (±0.9 kJ/mol)**

- NC[C@H]1CCCC[C@@H]1[N+](=O)[O-]: 0.0
- NC[C@H]1CCCC[C@H]1[N+](=O)[O-]: 10.5

**C4H4N2OS (±1.5 kJ/mol)**

- O=Cc1nc(S)c[nH]1: 0.0
- O=Cc1cc(S)[nH]n1: 55.1
- O/N=C\c1nccs1: 140.9